Enthalpies of isomers (computed, isolated molecules, 298.15 K):

C13H24N4O2 (±0.3 kcal/mol)

isomer	ΔH relative to the lowest isomer listed (kcal/mol)
O=C(NC1CCOCC1)[C@]12NCCCN[C@H]1CCN2	0.0
O=C(NC1CCOCC1)[C@]12NCCCN[C@@H]1CCN2	0.3

C7H16O3 (±0.2 kcal/mol)

isomer	ΔH relative to the lowest isomer listed (kcal/mol)
COC[C@H](O)[C@@H](O)C(C)C	0.0
COC[C@H](O)[C@H](O)C(C)C	1.4

C15H17FN6O2 (±0.3 kcal/mol)

isomer	ΔH relative to the lowest isomer listed (kcal/mol)
C[C@H](/C(=N\O)c1cccc(F)c1)[C@H]1CNc2nn(/C=N/O)nc2C1	0.0
C[C@H](/C(=N/O)c1cccc(F)c1)[C@H]1CNc2nn(/C=N\O)nc2C1	0.6
C[C@H](/C(=N/O)c1cccc(F)c1)[C@@H]1CNc2nn(/C=N\O)nc2C1	1.1
C[C@H](/C(=N/O)c1cccc(F)c1)[C@@H]1CNc2nn(/C=N/O)nc2C1	2.0

C15H23ClNO2P (±0.3 kcal/mol)

isomer	ΔH relative to the lowest isomer listed (kcal/mol)
CCO[C@H](Cl)[P@@](C)c1cc(CCO)cc2c1C[C@@H](C)N2	0.0
CCO[C@H](Cl)[P@](C)c1cc(CCO)cc2c1C[C@@H](C)N2	0.1
CCO[C@H](Cl)[P@](C)c1cc(CCO)cc2c1C[C@H](C)N2	0.2
CCO[C@H](Cl)[P@@](C)c1cc(CCO)cc2c1C[C@H](C)N2	0.3

C14H13NO (±0.7 kcal/mol)

isomer	ΔH relative to the lowest isomer listed (kcal/mol)
NC(=O)Cc1cccc(-c2ccccc2)c1	0.0
CC(=O)c1ccc(-c2ccc(N)cc2)cc1	10.0
NC(=O)c1cccc2ccc(C3CC3)cc12	17.5
CCOc1cccc2c(C#N)c(C)ccc12	18.8
CC(=O)c1cnccc1Cc1ccccc1	21.3
O/C(=C\c1ccncc1)Cc1ccccc1	30.1
O[C@H](/C=C/c1ccncc1)c1ccccc1	36.7
C(=N\COc1ccccc1)/c1ccccc1	37.0
C/C(=C/c1ccncc1)Oc1ccccc1	38.8
C(=C\c1ccncc1)/OCc1ccccc1	43.9
N#Cc1ccc(C(=C=O)CC2CCC2)cc1	59.4
C=C/C=C/[C@H](OC=C)c1ccc(C#N)cc1	70.4

C5H7F3O3S (±0.2 kcal/mol)

isomer	ΔH relative to the lowest isomer listed (kcal/mol)
C[S@](=O)CC(=O)[C@@H](O)C(F)(F)F	0.0
C[S@](=O)CC(=O)[C@H](O)C(F)(F)F	1.0

C11H14ClNO2S (±0.3 kcal/mol)

isomer	ΔH relative to the lowest isomer listed (kcal/mol)
COC(=O)[C@H]1CC[C@H](Cc2cnsc2Cl)C1	0.0
COC(=O)[C@H]1CC[C@@H](Cc2cnsc2Cl)C1	0.0

C4H8N2O3 (±0.4 kcal/mol)

isomer	ΔH relative to the lowest isomer listed (kcal/mol)
CC(=O)NC/C(O)=N/O	0.0
CC(=O)OC/C(N)=N/O	1.0
NC(=O)C/C(CO)=N/O	4.4
COC(=O)/C(CN)=N/O	19.8